# Acidities (calculated, gas phase, 298.15 K, ±0.02 eV)

## CS(=O)CCCC1CC1

{"ion_formed": "[CH2-]S(=O)CCCC1CC1", "atom": "C", "deprotonation_enthalpy_ev": 16.221}
{"ion_formed": "CS(=O)[CH-]CCC1CC1", "atom": "C", "deprotonation_enthalpy_ev": 16.286}

## CS(=O)CCCC=O

{"ion_formed": "CS(=O)CC[CH-]C=O", "atom": "C", "deprotonation_enthalpy_ev": 15.284}
{"ion_formed": "[CH2-]S(=O)CCCC=O", "atom": "C", "deprotonation_enthalpy_ev": 16.067}
{"ion_formed": "CS(=O)[CH-]CCC=O", "atom": "C", "deprotonation_enthalpy_ev": 16.166}